Bonds broken and formed, calculated (isolated molecules, 298.15 K, bond dissociation enthalpies in kJ/mol, from a machine-learned potential, ±2 kJ/mol)

O=CCCCC1CO1 + water, O -> O=CCCO + methyloxirane, CC1CO1
Broken: C-C in O=CCCCC1CO1 367.3, O-H in water, O 496.4
Formed: C-O in O=CCCO 400.4, C-H in methyloxirane, CC1CO1 417.1
ΔH = 863.7 - 817.5 = 46.2 kJ/mol